Distorted molecules: calculated positions (Å) and forces (kcal/mol/Å, ±0.2); atoms in the order of the SMILES, hydrogens last

CCC[C@@H](CC=O)c1ccc(C)cc1

Energy above the relaxed shape: 51.1 kcal/mol

atom,x (Å),y (Å),z (Å),Fx (kcal/mol/Å),Fy (kcal/mol/Å),Fz (kcal/mol/Å)
C1,-2.661,1.564,-1.171,-96.9,-24.9,113.3
C2,-2.571,0.183,-0.514,78.8,-2.1,-29.4
C3,-1.946,0.173,0.895,-26.5,-20.6,-29.7
C4,-0.598,0.689,1.003,98.6,73.8,-15.7
C5,-0.036,0.721,2.491,-8.5,61.8,-63.0
C6,-0.674,1.833,3.282,-72.9,82.8,-57.5
O7,-1.455,2.789,2.846,78.3,-101.2,35.7
C8,0.424,-0.018,0.120,-14.1,-53.6,41.3
C9,1.134,0.575,-0.880,16.6,46.6,-25.5
C10,2.049,-0.038,-1.683,27.2,-95.2,8.5
C11,2.294,-1.453,-1.419,25.4,16.4,-69.3
C12,3.282,-2.334,-2.315,-41.4,143.9,-34.0
C13,1.580,-2.078,-0.455,-8.7,-1.9,32.7
C14,0.703,-1.378,0.379,9.7,27.7,-44.5
H15,-3.221,1.503,-2.034,-26.6,2.6,-41.7
H16,-1.784,1.983,-1.312,99.8,43.7,-20.7
H17,-3.199,2.219,-0.369,14.7,-16.7,-38.1
H18,-1.905,-0.439,-1.196,-13.1,11.1,18.3
H19,-3.484,-0.308,-0.562,-42.3,-16.8,8.2
H20,-1.885,-0.824,1.282,-9.7,-21.6,2.7
H21,-2.562,0.720,1.537,-26.7,20.8,26.1
H22,-0.482,1.758,0.618,-17.1,-23.3,15.9
H23,-0.276,-0.216,2.850,-3.1,-44.8,35.5
H24,1.072,0.925,2.518,-23.3,-10.3,-1.4
H25,-0.393,1.857,4.299,5.2,4.1,33.8
H26,1.121,1.627,-1.074,-19.5,16.0,5.7
H27,2.622,0.399,-2.488,-4.2,11.4,3.5
H28,3.665,-3.095,-1.807,40.7,-69.1,48.5
H29,4.036,-1.573,-2.676,-5.0,-27.5,12.8
H30,2.827,-2.659,-3.232,-13.6,-7.7,-4.8
H31,1.769,-3.119,-0.285,-1.5,-9.5,4.0
H32,0.217,-1.907,1.131,-20.3,-16.0,28.9

O=C(O)/C=C\C(=O)OCc1ccccc1

Energy above the relaxed shape: 108.1 kcal/mol

atom,x (Å),y (Å),z (Å),Fx (kcal/mol/Å),Fy (kcal/mol/Å),Fz (kcal/mol/Å)
O1,5.041,-1.690,0.980,112.5,-66.2,4.3
C2,4.021,-1.158,1.011,-59.8,60.2,-24.7
O3,3.977,0.105,0.460,140.8,-98.9,11.2
C4,2.888,-1.931,1.609,-97.2,143.9,-28.7
C5,1.587,-1.385,1.754,26.0,-88.9,38.2
C6,0.885,-0.213,1.350,101.9,163.7,-122.4
O7,1.514,0.826,0.648,-70.9,-108.7,81.4
O8,-0.362,-0.162,1.557,-52.8,2.3,40.0
C9,-1.265,1.082,1.180,104.2,-39.0,-42.1
C10,-1.523,0.722,-0.266,21.0,52.8,127.6
C11,-0.963,1.319,-1.288,111.8,111.3,-114.8
C12,-1.254,1.321,-2.636,-132.0,-130.5,71.2
C13,-2.448,0.377,-2.904,54.6,41.2,23.4
C14,-3.076,-0.235,-1.813,20.3,-5.6,22.4
C15,-2.501,-0.072,-0.376,-150.1,-82.3,-166.9
H16,3.177,0.426,0.519,-168.2,71.8,9.1
H17,3.137,-2.791,2.081,15.2,-57.6,25.2
H18,0.851,-1.997,2.340,22.7,3.8,-13.1
H19,-0.600,1.924,1.298,-2.1,7.1,3.1
H20,-2.044,1.010,1.875,-24.8,-4.1,13.9
H21,-0.101,1.977,-1.165,-2.6,-2.2,23.0
H22,-0.811,1.814,-3.395,37.4,36.2,-45.5
H23,-2.688,0.234,-3.956,-13.4,-2.8,10.0
H24,-3.990,-0.849,-2.026,25.8,12.0,12.9
H25,-3.068,-0.517,0.355,-20.3,-19.4,41.2

C=C(C)COB(O)O

Energy above the relaxed shape: 54.4 kcal/mol

atom,x (Å),y (Å),z (Å),Fx (kcal/mol/Å),Fy (kcal/mol/Å),Fz (kcal/mol/Å)
C1,-0.899,1.744,0.998,5.7,-59.7,-187.7
C2,-0.978,0.398,0.660,68.2,59.9,101.8
C3,-0.851,-0.665,1.858,-49.1,38.0,-22.8
C4,-0.740,-0.129,-0.683,-119.8,21.2,-41.5
O5,0.251,-1.018,-0.812,115.7,-1.7,-18.2
B6,1.550,-0.494,-1.300,-124.1,-1.7,-2.9
O7,1.500,0.781,-1.883,-60.4,-58.4,49.9
O8,2.511,-1.387,-1.394,43.8,-6.8,-7.6
H9,-0.877,2.014,1.942,-2.3,40.0,97.0
H10,-0.728,2.451,0.038,-14.1,-28.1,63.5
H11,0.011,-1.293,1.715,-0.3,-7.8,-0.7
H12,-1.814,-1.137,1.663,5.7,-29.5,7.9
H13,-0.963,-0.316,2.927,12.5,6.3,-32.5
H14,-1.732,-0.784,-0.787,35.5,30.5,-16.7
H15,-0.703,0.744,-1.479,-7.4,-40.9,35.8
H16,2.366,0.926,-2.055,95.4,34.3,-31.7
H17,2.272,-2.304,-1.263,-5.0,4.3,6.4